Calculated geometry and vibrations (gas phase, Å, at the energy minimum):

C=C[C@@H](S/C=C\SC)c1ccc(C(F)(F)F)cc1, C13H13F3S2:

31
C=C[C@@H](S/C=C\SC)c1ccc(C(F)(F)F)cc1
S -1.885 1.610 -1.233
C 0.385 -0.996 0.398
C -3.132 -0.465 -0.111
C 2.248 -0.371 3.623
H 0.506 -1.565 -0.514
H -1.722 1.226 1.838
F 1.733 -0.231 4.849
C 1.190 -0.338 2.562
C 1.997 -0.004 -3.948
C 0.702 1.538 -2.146
C -1.749 -0.103 -0.557
H 2.731 -0.261 -3.189
H -1.447 -0.767 -1.365
S 0.363 0.209 -3.216
C 0.079 0.487 2.725
C 1.346 -1.079 1.400
H 1.915 -0.824 -4.656
H 2.300 0.895 -4.479
H -3.510 0.047 0.766
H 2.210 -1.717 1.277
H 1.726 1.893 -2.143
H -3.535 -1.864 -1.633
C -0.729 -0.177 0.548
C -0.205 2.114 -1.344
C -0.871 0.568 1.720
C -3.893 -1.352 -0.750
H 0.094 2.946 -0.722
H -0.037 1.060 3.634
H -4.890 -1.585 -0.406
F 3.139 0.621 3.464
F 2.940 -1.516 3.609

Harmonic vibrations (cm^-1): 9, 16, 35, 41, 56, 63, 72, 103, 118, 138, 157, 187, 199, 230, 261, 272, 306, 371, 400, 412, 415, 441, 448, 524, 573, 584, 596, 610, 641, 674, 678, 703, 746, 749, 763, 796, 842, 846, 854, 877, 919, 945, 964, 978, 978, 991, 1003, 1008, 1037, 1090, 1121, 1150, 1174, 1188, 1204, 1205, 1218, 1235, 1289, 1323, 1331, 1341, 1359, 1363, 1365, 1445, 1464, 1480, 1492, 1557, 1586, 1630, 1666, 1686, 3052, 3083, 3146, 3146, 3153, 3159, 3166, 3183, 3187, 3188, 3208, 3210, 3242
Zero-point energy: 602 kJ/mol
Entropy at 298.15 K (vibrations below 60 cm^-1 counted as 60): 599.9 J/(mol K)
Rotational constants (GHz): 0.487, 0.193, 0.161

N#C/C(=C/[SiH3])C1CC1, C6H9NSi:

17
N#C/C(=C/[SiH3])C1CC1
H -1.736 -1.452 -1.074
H 1.279 3.073 1.682
H -0.657 0.756 -1.471
N -1.214 -2.418 2.360
H -0.176 2.907 -0.215
C -0.026 0.718 1.457
C -0.705 -1.455 -1.393
H 1.274 -1.436 -0.430
C -0.736 -1.563 1.740
H 1.927 1.738 -0.213
C -0.049 -0.123 -1.622
H 0.687 -0.040 -2.408
H -0.413 0.864 2.460
C -0.141 -0.519 0.942
C 0.313 -0.940 -0.414
Si 0.794 2.172 0.620
H -0.420 -2.283 -2.021

Harmonic vibrations (cm^-1): 46, 116, 133, 143, 154, 234, 277, 378, 444, 536, 572, 651, 658, 746, 800, 813, 838, 886, 928, 943, 955, 968, 971, 1063, 1077, 1093, 1127, 1147, 1203, 1226, 1309, 1417, 1474, 1516, 1629, 2252, 2265, 2266, 2274, 3145, 3148, 3153, 3158, 3237, 3250
Zero-point energy: 339 kJ/mol
Entropy at 298.15 K (vibrations below 60 cm^-1 counted as 60): 395.8 J/(mol K)
Rotational constants (GHz): 2.222, 1.315, 0.867